Electron affinities of radicals, calculated (isolated molecules, 298.15 K, from a machine-learned potential, ±0.03 eV):

radical,anion,electron affinity (eV)
CCC(Oc1c(C(C)C)nnc(Br)c1S([NH])(=O)=O)C(N)F,CCC(Oc1c(C(C)C)nnc(Br)c1S([NH-])(=O)=O)C(N)F,4.191